**Vibrations (computed, gas phase, harmonic)**

C#Cc1oc(N)cc1C=C, C8H7NO:

Frequencies (harmonic, cm-1): 94, 115, 141, 183, 187, 201, 329, 376, 406, 432, 549, 562, 584, 604, 628, 645, 695, 706, 738, 772, 801, 918, 1008, 1017, 1043, 1086, 1108, 1214, 1256, 1324, 1369, 1448, 1484, 1588, 1628, 1676, 1690, 2160, 3155, 3171, 3248, 3267, 3463, 3565, 3672
Zero-point energy: 336.8 kJ/mol
Entropy at 298.15 K (vibrations below 60 cm^-1 counted as 60): 399.5 J/(mol K)
Rotational constants (GHz): 1.609, 1.277, 0.712

CO[C@H](O)C(=O)CC(F)F, C5H8F2O3:

Frequencies (harmonic, cm-1): 30, 54, 87, 103, 138, 185, 195, 284, 326, 365, 380, 439, 486, 559, 567, 605, 769, 854, 918, 997, 1046, 1087, 1135, 1142, 1155, 1175, 1186, 1217, 1242, 1295, 1350, 1384, 1402, 1441, 1459, 1478, 1480, 1498, 1523, 1786, 3001, 3021, 3070, 3108, 3118, 3137, 3160, 3723
Zero-point energy: 359.8 kJ/mol
Entropy at 298.15 K (vibrations below 60 cm^-1 counted as 60): 434.1 J/(mol K)
Rotational constants (GHz): 2.587, 0.649, 0.559